Enthalpies of isomers (calculated, isolated molecules, 298.15 K, machine-learned potential, ±0.8 kJ/mol)

**C8H17N5**

isomer                             enthalpy above the lowest of these (kJ/mol)
C[C@@H]([C@@H](N)n1ncnn1)C(C)(C)C  0
C[C@@H]([C@H](N)n1ncnn1)C(C)(C)C   0

**C7H11NO2**

isomer                      enthalpy above the lowest of these (kJ/mol)
CC#CC[C@@](N)(O)[C@@H]1CO1  1
CC#CC[C@@](N)(O)[C@H]1CO1   0

**C5H8F2O**

isomer         enthalpy above the lowest of these (kJ/mol)
OCC/C=C\C(F)F  5
OCC/C=C/C(F)F  0